Geometry and vibrations, computed (gas phase, Å, at the energy minimum)

N[C@@H]1CCN[C@]1(Br)C=O, C5H9BrN2O

18
C5H9BrN2O
N -0.000 -1.547 -1.126
C -0.710 -0.428 -0.517
C -0.466 0.963 -1.143
C 0.676 1.587 -0.310
N 0.991 0.541 0.658
C -0.109 -0.249 0.870
Br -1.604 0.673 2.036
C 0.118 -1.468 1.723
O 1.124 -1.620 2.367
H -0.410 -1.786 -2.018
H 0.970 -1.306 -1.283
H -1.765 -0.680 -0.470
H -0.203 0.862 -2.193
H -1.361 1.575 -1.071
H 1.558 1.826 -0.900
H 0.332 2.495 0.191
H 1.570 0.753 1.455
H -0.710 -2.189 1.729

Vibrational wavenumbers, cm⁻¹: 81, 104, 111, 144, 214, 239, 276, 309, 317, 380, 479, 625, 639, 732, 755, 808, 846, 878, 935, 968, 989, 1051, 1081, 1120, 1169, 1189, 1244, 1263, 1295, 1322, 1333, 1360, 1411, 1425, 1488, 1496, 1536, 1648, 1774, 3014, 3039, 3080, 3102, 3128, 3136, 3502, 3597, 3606
Zero-point energy: 384.2 kJ/mol
Entropy at 298.15 K (vibrations below 60 cm^-1 counted as 60): 407.7 J/(mol K)
Rotational constants (GHz): 1.427, 1.019, 0.795

N[C@@H]1CCN[C@@H]2C[C@H](O)C[C@@]2(O[C@@H]2CC[C@@H](CCO)CN2)CC1, C17H33N3O3

56
C17H33N3O3
N -0.490 -2.968 -3.718
C 0.681 -2.212 -3.258
C 1.714 -3.194 -2.713
C 1.329 -3.985 -1.468
N 0.967 -3.134 -0.338
C 1.986 -2.181 0.057
C 2.403 -2.234 1.526
C 3.007 -0.846 1.831
O 2.375 -0.227 2.942
C 2.825 -0.040 0.530
C 1.630 -0.695 -0.164
O 0.450 -0.465 0.637
C -0.097 0.837 0.636
C -0.746 1.073 1.993
C -1.454 2.426 2.031
C -2.438 2.579 0.876
C -3.067 3.967 0.810
C -3.839 4.363 2.049
O -4.845 3.382 2.273
C -1.717 2.270 -0.434
N -1.041 0.978 -0.461
C 1.434 -0.311 -1.626
C 0.287 -1.059 -2.324
H -1.123 -2.343 -4.203
H -1.003 -3.300 -2.909
H 1.133 -1.776 -4.155
H 1.925 -3.916 -3.503
H 2.649 -2.660 -2.531
H 0.472 -4.622 -1.692
H 2.170 -4.654 -1.233
H 0.693 -3.700 0.450
H 2.889 -2.344 -0.541
H 3.095 -3.052 1.723
H 1.524 -2.379 2.156
H 4.057 -0.912 2.107
H 1.434 -0.255 2.747
H 2.696 1.020 0.739
H 3.705 -0.148 -0.108
H 0.686 1.590 0.478
H -1.459 0.263 2.167
H 0.003 1.038 2.785
H -0.706 3.226 1.967
H -1.961 2.542 2.989
H -3.238 1.844 1.005
H -2.284 4.713 0.642
H -3.742 4.012 -0.048
H -4.289 5.348 1.900
H -3.170 4.427 2.913
H -5.368 3.650 3.029
H -0.960 3.043 -0.615
H -2.415 2.310 -1.271
H -1.724 0.232 -0.375
H 1.250 0.762 -1.678
H 2.383 -0.485 -2.143
H -0.291 -0.347 -2.915
H -0.386 -1.452 -1.565

Vibrational wavenumbers, cm⁻¹: 20, 33, 44, 64, 69, 83, 98, 119, 132, 152, 188, 200, 206, 229, 234, 242, 264, 267, 270, 282, 312, 328, 353, 374, 399, 407, 421, 425, 440, 449, 467, 476, 490, 503, 522, 541, 567, 583, 602, 642, 697, 723, 754, 782, 789, 804, 835, 840, 855, 863, 875, 895, 908, 923, 941, 944, 970, 981, 986, 1002, 1007, 1025, 1043, 1052, 1059, 1064, 1073, 1077, 1094, 1105, 1112, 1117, 1126, 1130, 1139, 1143, 1150, 1165, 1173, 1182, 1192, 1198, 1208, 1221, 1226, 1241, 1259, 1276, 1278, 1282, 1292, 1300, 1306, 1318, 1324, 1326, 1331, 1338, 1348, 1351, 1354, 1357, 1373, 1376, 1392, 1394, 1398, 1401, 1402, 1406, 1416, 1422, 1430, 1448, 1456, 1471, 1476, 1478, 1483, 1484, 1488, 1491, 1493, 1496, 1500, 1502, 1518, 1534, 1660, 2940, 2993, 3000, 3002, 3003, 3009, 3014, 3019, 3024, 3031, 3034, 3046, 3046, 3047, 3051, 3052, 3062, 3069, 3076, 3081, 3085, 3087, 3090, 3093, 3110, 3113, 3116, 3477, 3489, 3559, 3560, 3807, 3860
Zero-point energy: 1337.8 kJ/mol
Entropy at 298.15 K (vibrations below 60 cm^-1 counted as 60): 653.7 J/(mol K)
Rotational constants (GHz): 0.404, 0.141, 0.115

N[C@@H]1CCN[C@@H]2CS[C@@]12S, C6H12N2S2

22
C6H12N2S2
N 0.040 -1.644 -2.075
C -0.097 -1.101 -0.740
C -1.478 -0.433 -0.583
C -1.733 0.257 0.777
N -0.653 1.117 1.295
C 0.552 0.347 1.166
C 1.955 0.782 1.574
S 2.622 -0.429 0.331
C 0.918 -0.067 -0.264
S 1.150 1.333 -1.406
H 0.133 -0.888 -2.744
H 0.888 -2.193 -2.143
H -0.029 -1.936 -0.036
H -2.239 -1.198 -0.739
H -1.603 0.286 -1.396
H -2.647 0.847 0.715
H -1.902 -0.513 1.532
H -0.578 1.966 0.745
H 0.371 -0.596 1.692
H 2.249 0.585 2.599
H 2.213 1.793 1.271
H -0.134 1.686 -1.569

Vibrational wavenumbers, cm⁻¹: 138, 188, 199, 221, 227, 259, 276, 313, 335, 394, 424, 468, 497, 551, 582, 608, 670, 758, 839, 857, 862, 883, 932, 933, 969, 1018, 1026, 1071, 1091, 1128, 1144, 1166, 1171, 1214, 1233, 1257, 1297, 1321, 1327, 1363, 1376, 1408, 1425, 1476, 1486, 1495, 1500, 1666, 2670, 3022, 3031, 3039, 3043, 3092, 3093, 3105, 3167, 3486, 3492, 3571
Zero-point energy: 483.6 kJ/mol
Entropy at 298.15 K (vibrations below 60 cm^-1 counted as 60): 399.9 J/(mol K)
Rotational constants (GHz): 1.256, 1.014, 0.815

N[C@@H]1CCN[C@H]2CS[C@@]12S, C6H12N2S2

22
C6H12N2S2
N -0.640 1.223 1.856
C -0.048 -0.024 1.386
C 1.345 0.259 0.834
C 1.303 1.197 -0.380
N 0.013 1.092 -1.071
C -0.551 -0.232 -1.119
C 0.317 -1.441 -1.563
S -0.241 -2.427 -0.127
C -0.878 -0.756 0.304
S -2.616 -0.728 0.808
H -1.461 1.048 2.419
H -0.923 1.786 1.063
H 0.037 -0.696 2.240
H 1.943 0.713 1.622
H 1.812 -0.689 0.571
H 2.149 0.971 -1.037
H 1.414 2.230 -0.053
H 0.046 1.518 -1.985
H -1.461 -0.196 -1.714
H 1.386 -1.248 -1.532
H 0.046 -1.876 -2.521
H -2.990 -1.724 -0.003

Vibrational wavenumbers, cm⁻¹: 111, 174, 198, 217, 225, 265, 270, 326, 364, 369, 406, 423, 490, 556, 613, 679, 727, 775, 806, 848, 864, 880, 918, 940, 970, 988, 1000, 1042, 1072, 1117, 1140, 1147, 1190, 1206, 1224, 1248, 1279, 1288, 1329, 1353, 1375, 1408, 1421, 1478, 1494, 1505, 1535, 1655, 2703, 2996, 3065, 3074, 3078, 3079, 3094, 3122, 3141, 3497, 3562, 3589
Zero-point energy: 483.9 kJ/mol
Entropy at 298.15 K (vibrations below 60 cm^-1 counted as 60): 402.1 J/(mol K)
Rotational constants (GHz): 1.254, 1.090, 0.801

N[C@@H]1CCN[C@@H]2CS[C@@H]3CCCCO[C@H]3[C@H]12, C12H22N2OS

38
C12H22N2OS
N 1.115 -2.526 0.005
C 1.833 -1.255 -0.070
C 2.247 -0.845 1.338
C 3.031 0.459 1.316
N 2.334 1.531 0.620
C 1.895 1.137 -0.711
C 1.224 2.320 -1.381
S -0.290 2.777 -0.521
C -1.173 1.219 -0.787
C -2.554 1.413 -0.157
C -3.483 0.201 -0.130
C -2.991 -0.898 0.809
C -1.960 -1.808 0.153
O -1.125 -1.134 -0.775
C -0.416 -0.007 -0.263
C 1.028 -0.143 -0.769
H 1.772 -3.278 0.170
H 0.629 -2.715 -0.861
H 2.757 -1.347 -0.662
H 2.849 -1.645 1.779
H 1.353 -0.743 1.958
H 3.258 0.795 2.327
H 3.987 0.301 0.808
H 1.530 1.842 1.154
H 2.806 0.912 -1.279
H 0.987 2.097 -2.423
H 1.882 3.186 -1.344
H -1.280 1.078 -1.867
H -3.042 2.232 -0.689
H -2.413 1.756 0.873
H -4.461 0.549 0.206
H -3.615 -0.200 -1.137
H -3.823 -1.522 1.141
H -2.579 -0.435 1.709
H -2.466 -2.566 -0.444
H -1.341 -2.314 0.898
H -0.437 -0.009 0.832
H 0.931 -0.415 -1.828

Vibrational wavenumbers, cm⁻¹: 54, 71, 136, 146, 169, 198, 246, 250, 274, 283, 310, 318, 324, 341, 382, 389, 400, 415, 444, 489, 496, 569, 598, 617, 677, 744, 789, 798, 808, 826, 834, 874, 885, 903, 924, 928, 939, 964, 980, 1006, 1017, 1034, 1053, 1066, 1087, 1094, 1119, 1136, 1137, 1151, 1158, 1166, 1193, 1204, 1218, 1232, 1247, 1262, 1274, 1286, 1295, 1300, 1311, 1321, 1332, 1343, 1355, 1370, 1371, 1381, 1391, 1393, 1396, 1404, 1409, 1414, 1433, 1457, 1483, 1489, 1491, 1496, 1501, 1504, 1521, 1639, 2933, 2991, 3002, 3011, 3018, 3019, 3026, 3026, 3032, 3036, 3037, 3048, 3068, 3072, 3073, 3082, 3093, 3093, 3119, 3499, 3501, 3594
Zero-point energy: 897.8 kJ/mol
Entropy at 298.15 K (vibrations below 60 cm^-1 counted as 60): 489.7 J/(mol K)
Rotational constants (GHz): 0.646, 0.469, 0.315

N[C@@H]1CCN[C@H]2CS[C@@H]3CCCCO[C@@H]3[C@H]12, C12H22N2OS

38
C12H22N2OS
N -0.593 2.397 -0.970
C 0.680 1.915 -0.425
C 1.829 2.467 -1.281
C 2.152 1.522 -2.452
N 0.996 0.775 -2.936
C 0.405 -0.089 -1.903
C 0.861 -1.528 -2.078
S -0.063 -2.627 -0.985
C 0.198 -1.824 0.622
C -0.672 -2.606 1.617
C -1.117 -1.841 2.865
C -2.323 -0.939 2.607
C -2.045 0.287 1.756
O -1.443 -0.001 0.502
C -0.062 -0.317 0.606
C 0.738 0.389 -0.484
H -0.675 3.394 -0.824
H -1.362 1.942 -0.494
H 0.826 2.227 0.618
H 2.721 2.607 -0.666
H 1.540 3.451 -1.657
H 2.576 2.080 -3.286
H 2.913 0.801 -2.150
H 0.285 1.447 -3.193
H -0.677 -0.063 -2.033
H 1.936 -1.622 -1.907
H 0.647 -1.867 -3.091
H 1.251 -1.945 0.895
H -1.571 -2.949 1.099
H -0.122 -3.502 1.906
H -1.401 -2.573 3.622
H -0.289 -1.269 3.292
H -2.731 -0.586 3.558
H -3.103 -1.532 2.125
H -1.407 0.989 2.307
H -2.981 0.795 1.526
H 0.303 0.076 1.566
H 1.782 0.118 -0.278

Vibrational wavenumbers, cm⁻¹: 57, 74, 111, 128, 161, 184, 218, 242, 258, 270, 300, 310, 341, 359, 379, 386, 417, 431, 444, 505, 542, 560, 645, 674, 696, 733, 766, 803, 812, 840, 852, 860, 873, 884, 921, 936, 954, 966, 983, 992, 997, 1044, 1062, 1064, 1091, 1100, 1111, 1117, 1132, 1147, 1173, 1178, 1190, 1201, 1212, 1240, 1243, 1255, 1267, 1271, 1303, 1304, 1318, 1332, 1342, 1356, 1362, 1372, 1375, 1382, 1394, 1399, 1404, 1406, 1412, 1425, 1438, 1474, 1480, 1484, 1497, 1500, 1508, 1510, 1517, 1642, 2954, 2966, 2986, 2990, 3018, 3025, 3027, 3030, 3033, 3034, 3041, 3072, 3074, 3077, 3078, 3086, 3087, 3096, 3114, 3495, 3529, 3588
Zero-point energy: 899.0 kJ/mol
Entropy at 298.15 K (vibrations below 60 cm^-1 counted as 60): 493.2 J/(mol K)
Rotational constants (GHz): 0.789, 0.392, 0.297